# Calculated conformers of N#CNC(=O)c1cccc(NN)c1 (gas phase, atoms numbered as in the SMILES, hydrogens last, from a machine-learned potential, ±0.4 kJ/mol)

| conformer | shape | energy above the lowest (kJ/mol) |
| --- | --- | --- |
| 1 | C2-N3-C4-O5 0°; N3-C4-C6-C7 24°; C9-C10-N11-N12 160°; C10-N11-N12-H19 -36° | 0.0 |
| 2 | C2-N3-C4-O5 1°; N3-C4-C6-C7 -22°; C9-C10-N11-N12 23°; C10-N11-N12-H19 36° | 2.3 |
| 3 | C2-N3-C4-O5 0°; N3-C4-C6-C7 -22°; C9-C10-N11-N12 -22°; C10-N11-N12-H19 -95° | 2.3 |
| 4 | C2-N3-C4-O5 -1°; N3-C4-C6-C7 -153°; C9-C10-N11-N12 -158°; C10-N11-N12-H19 36° | 4.5 |
| 5 | C2-N3-C4-O5 1°; N3-C4-C6-C7 -25°; C9-C10-N11-N12 163°; C10-N11-N12-H19 -96° | 5.1 |